Proton affinities of NCS(=O)(=O)O, calculated (gas phase, 298.15 K, ±0.018 eV)

| ion formed | atom | proton affinity (eV) |
| --- | --- | --- |
| [NH3+]CS(=O)(=O)O | N | 8.657 |